**Isomers (computed, gas phase, 298.15 K)**

C12H15Cl (±0.6 kcal/mol)

isomer                     relative enthalpy (kcal/mol)
C=C(C)CCCc1ccc(Cl)cc1      0.0
C=CC[C@@H](Cl)CCc1ccccc1   0.8
Cl[C@@H](CCC1CC1)c1ccccc1  8.8
Clc1ccc(CCCC2CC2)cc1       9.8

C3H7NO (±0.2 kcal/mol)

isomer         relative enthalpy (kcal/mol)
CCC(N)=O       0.0
CC/N=C/O       20.9
COC(C)=N       21.3
C=C(O)CN       28.0
C=C[C@@H](N)O  30.4
N/C=C\CO       31.2
CNCC=O         32.1
C=COCN         36.7

C15H26N2OS3 (±0.3 kcal/mol)

isomer                                             relative enthalpy (kcal/mol)
C1CN[C@@H]2SCCC[C@]2(O[C@@]23CCSC[C@@H]2NCSC3)C1   0.0
C1CN[C@@H]2SCCC[C@]2(O[C@]23CCSC[C@@H]2NCSC3)C1    3.0
C1CN[C@@H]2SCCC[C@@]2(O[C@@]23CCSC[C@@H]2NCSC3)C1  6.4
C1CN[C@@H]2SCCC[C@@]2(O[C@]23CCSC[C@@H]2NCSC3)C1   8.8